# Isomers, computed (gas phase, 298.15 K, from a machine-learned potential, ±1 kJ/mol)

## C6H9NO4

isomer,relative enthalpy (kJ/mol)
CC(=O)O[C@H]1C[C@@H](N)C(=O)O1,2.3
CC(=O)O[C@H]1C[C@H](N)C(=O)O1,0.0

## C5H5ClOS

isomer,relative enthalpy (kJ/mol)
OCc1ccc(Cl)s1,12.3
OCc1cscc1Cl,0.0

## C9H14N2O2

isomer,relative enthalpy (kJ/mol)
CC(=O)[C@]12CC[C@H]1[C@@H](C(N)=O)[C@H]2N,7.7
CC(=O)[C@]12CC[C@H]1[C@H](C(N)=O)[C@H]2N,1.6
CC(=O)[C@]12CC[C@H]1[C@@H](C(N)=O)[C@@H]2N,0.4
CC(=O)[C@]12CC[C@H]1[C@H](C(N)=O)[C@@H]2N,0.0